Vibrations, computed (isolated molecules, harmonic):

CP(C)NC(=O)NC#N, C4H8N3OP:

Frequencies (harmonic, cm-1): 41, 93, 113, 118, 182, 190, 207, 255, 295, 320, 373, 380, 492, 551, 555, 626, 695, 726, 761, 829, 839, 883, 929, 979, 999, 1147, 1258, 1315, 1329, 1427, 1458, 1469, 1476, 1489, 1497, 1791, 2296, 3040, 3040, 3126, 3127, 3149, 3149, 3592, 3639
Zero-point energy: 336.4 kJ/mol
Entropy at 298.15 K (vibrations below 60 cm^-1 counted as 60): 427.6 J/(mol K)
Rotational constants (GHz): 2.618, 0.802, 0.730

CP(C)NC(=O)NC(F)(F)F, C4H8F3N2OP:

Frequencies (harmonic, cm-1): 25, 37, 73, 98, 104, 185, 198, 219, 227, 274, 293, 365, 378, 456, 461, 531, 556, 574, 611, 704, 727, 738, 773, 836, 861, 884, 910, 942, 974, 1057, 1182, 1223, 1299, 1323, 1336, 1344, 1378, 1463, 1464, 1473, 1481, 1554, 1800, 3029, 3030, 3116, 3118, 3138, 3138, 3563, 3600
Zero-point energy: 353.7 kJ/mol
Entropy at 298.15 K (vibrations below 60 cm^-1 counted as 60): 468.2 J/(mol K)
Rotational constants (GHz): 1.874, 0.459, 0.438

CP(C)NC(=O)NN, C3H10N3OP:

Frequencies (harmonic, cm-1): 55, 108, 166, 170, 188, 205, 216, 276, 291, 322, 346, 510, 584, 611, 648, 693, 724, 777, 830, 837, 882, 913, 948, 979, 1019, 1171, 1292, 1310, 1323, 1326, 1456, 1458, 1468, 1478, 1491, 1499, 1695, 1762, 3037, 3038, 3123, 3124, 3146, 3146, 3494, 3590, 3594, 3598
Zero-point energy: 388.3 kJ/mol
Entropy at 298.15 K (vibrations below 60 cm^-1 counted as 60): 410.7 J/(mol K)
Rotational constants (GHz): 3.089, 1.012, 0.955